Proton affinities (calculated, gas phase, 298.15 K, ±2 kJ/mol)

c1ccc(CCPc2ccccc2)cc1

ion formed: atom, proton affinity (kJ/mol)
- c1ccc(CC[PH2+]c2ccccc2)cc1: P, 943

c1ccc(CPOc2ccccc2)cc1

- c1ccc(C[PH2+]Oc2ccccc2)cc1: P, 918
- c1ccc(CP[OH+]c2ccccc2)cc1: O, 828

c1coc(PCC2CC2)c1

- c1coc([PH2+]CC2CC2)c1: P, 908

[C-]#[N+]CC#N

- [C-]#[N+]CC#[NH+]: N, 721